Reaction energies, computed (isolated molecules, 298.15 K, ±2 to 5 kJ/mol):

| reaction | reaction enthalpy (kJ/mol) |
| --- | --- |
| COC(=O)CC(=C=O)C(C)(C)C + ClCl ⇌ COC(=O)CC(=C=O)C(C)(C)CCl + Cl | -123 |
| c1cc(Cc2ccc3ncnnc3n2)c2nnccc2c1 + ClCl ⇌ Clc1cnnc2c(Cc3ccc4ncnnc4n3)cccc12 + Cl | -120 |
| NC(=O)CCBr + ClCl ⇌ NC(=O)C(Cl)CBr + Cl | -116 |
| CC(=O)C1CC(CO)CCC1=O + C#N ⇌ CC(O)(C#N)C1CC(CO)CCC1=O | -56 |
| C#Cc1ccc2nc(C(F)(F)F)[nH]c2c1 + ClCl ⇌ C#Cc1ccc2nc(C(F)(F)F)[nH]c2c1Cl + Cl | -119 |
| CC(CO)C1CCC1 ⇌ CC(C=O)C1CCC1 + [H][H] | 71 |